**Deprotonation enthalpies (calculated, isolated molecules, 298.15 K, from a machine-learned potential, ±0.018 eV)**

CP(C)C[SiH2]CO

ion formed	atom	deprotonation enthalpy (eV)
CP(C)C[SiH2]C[O-]	O	15.861

C[SiH2]B(O)O

ion formed	atom	deprotonation enthalpy (eV)
C[SiH2]B([O-])O	O	15.264